Reaction energies, computed (isolated molecules, 298.15 K, machine-learned potential, ±0.6 kcal/mol)

reaction,heat of reaction (kcal/mol)
CSC1CCC(N)C1 + ClCl (chlorine) → CSC1CCC(N)(Cl)C1 + Cl (hydrogen chloride),-37.1
CSC1CCC(N)C1 + OO (hydrogen peroxide) → CS(=O)C1CCC(N)C1 + O (water),-54.7
CSC1CCC(N)C1 + ClCl (chlorine) → CSC1CC(N)C(Cl)C1 + Cl (hydrogen chloride),-31.9
ClC1CCCC1 (chlorocyclopentane) + ClCl (chlorine) → ClC1CCC(Cl)C1 + Cl (hydrogen chloride),-30.3
ClC1CCCC1 (chlorocyclopentane) + ClCl (chlorine) → ClC1(Cl)CCCC1 + Cl (hydrogen chloride),-28.7
ClC1CCCC1 (chlorocyclopentane) → C1=CCCC1 + Cl (hydrogen chloride),14.6
ClC1CCCC1 (chlorocyclopentane) + O (water) → OC1CCCC1 (hydroxycyclopentane) + Cl (hydrogen chloride),6.0
FC1CCC(C2CC2)C1 + ClCl (chlorine) → FC1CCC(Cl)(C2CC2)C1 + Cl (hydrogen chloride),-32.9
FC1CCC(C2CC2)C1 + [H][H] (hydrogen) → CCCC1CCC(F)C1,-36.2
FC1CCC(C2CC2)C1 + [H][H] (hydrogen) → CC(C)C1CCC(F)C1,-37.8
FC1CCC(C2CC2)C1 + ClCl (chlorine) → FC1CC(Cl)C(C2CC2)C1 + Cl (hydrogen chloride),-31.5
FCC1CCCC1 (fluoromethylcyclopentane) + ClCl (chlorine) → FCC1CCC(Cl)C1 + Cl (hydrogen chloride),-32.7
FCC1CCCC1 (fluoromethylcyclopentane) + C (methane) → CC1CCCC1 (methylcyclopentane) + CF (fluoromethane),5.9
FCC1CCCC1 (fluoromethylcyclopentane) + ClCl (chlorine) → FCC1CCCC1Cl + Cl (hydrogen chloride),-32.1
N#CC1CCC(Br)C1 → N#CC1CC=CC1 + Br (hydrogen bromide),16.0
N#CC1CCC(Br)C1 + N (ammonia) → N#CC1CCC(N)C1 + Br (hydrogen bromide),4.0
N#CC1CCC(Br)C1 + Cl (hydrogen chloride) → N#CC1CCC(Cl)C1 + Br (hydrogen bromide),1.9
N#CC1CCC(Br)C1 + O (water) → NC(=O)C1CCC(Br)C1,-18.2
N#CC1CCC(Br)C1 + ClCl (chlorine) → N#CC1CC(Cl)C(Br)C1 + Cl (hydrogen chloride),-29.3
N#CC1CCC(Br)C1 → N#CC1C=CCC1 + Br (hydrogen bromide),16.7
N#CC1CCC(Br)C1 + ClCl (chlorine) → N#CC1CCC(Cl)(Br)C1 + Cl (hydrogen chloride),-27.0
N#CC1CCC(Br)C1 + C (methane) → C#N (hydrogen cyanide) + CC1CCC(Br)C1,9.4
N#CC1CCC(F)C1 + O (water) → NC(=O)C1CCC(F)C1,-18.3
N#CC1CCC(F)C1 + ClCl (chlorine) → N#CC1CCC(F)C1Cl + Cl (hydrogen chloride),-27.1
N#CC1CCC(F)C1 + ClCl (chlorine) → N#CC1CC(F)CC1Cl + Cl (hydrogen chloride),-28.0
N#CC1CCC(F)C1 + C (methane) → C#N (hydrogen cyanide) + CC1CCC(F)C1,9.0
N#CCC1CCC(S)C1 + C (methane) → C#N (hydrogen cyanide) + CCC1CCC(S)C1,11.0
N#CCC1CCC(S)C1 + ClCl (chlorine) → N#CCC1CCC(S)(Cl)C1 + Cl (hydrogen chloride),-30.4
N#CCC1CCC(S)C1 + ClCl (chlorine) → N#CCC1CCC(S)C1Cl + Cl (hydrogen chloride),-31.3
N#CCC1CCC(S)C1 + O (water) → NC(=O)CC1CCC(S)C1,-16.4
N#CCC1CCC(S)C1 + C (methane) → CC#N (acetonitrile) + CC1CCC(S)C1,2.8
N#CCC1CCCC1 (cyanomethylcyclopentane) + O (water) → NC(=O)CC1CCCC1,-16.3
N#CCC1CCCC1 (cyanomethylcyclopentane) + ClCl (chlorine) → N#CC(Cl)C1CCCC1 + Cl (hydrogen chloride),-24.4
N#CCC1CCCC1 (cyanomethylcyclopentane) + C (methane) → C#N (hydrogen cyanide) + CCC1CCCC1 (ethylcyclopentane),10.9
N#CCC1CCCC1 (cyanomethylcyclopentane) + ClCl (chlorine) → N#CCC1CCCC1Cl + Cl (hydrogen chloride),-31.8
N#CCC1CCCC1 (cyanomethylcyclopentane) + C (methane) → CC#N (acetonitrile) + CC1CCCC1 (methylcyclopentane),2.7